## Calculated tautomers (isolated molecules, 298.15 K, machine-learned potential, ±3 kJ/mol)

| tautomer A | tautomer B | ΔH (A to B) (kJ/mol) | ΔG (A to B) (kJ/mol) |
| --- | --- | --- | --- |
| CS(=O)(=O)C1C=C(O)N(S(C)(=O)=O)C1 | CS(=O)(=O)C1CC(=O)N(S(C)(=O)=O)C1 | -70 | -70 |